Calculated bonds broken and formed (isolated molecules, 298.15 K, bond dissociation enthalpies in kJ/mol, machine-learned potential, ±2 kJ/mol):

COCc1cc[nH]n1 + Cl (hydrogen chloride) → COCc1n[nH]cc1Cl + [H][H] (hydrogen); broken C-H in COCc1cc[nH]n1 506.3, Cl-H in Cl (hydrogen chloride) 431.1; formed C-Cl in COCc1n[nH]cc1Cl 424.4, H-H in [H][H] (hydrogen) 435.4; ΔH 937.4 - 859.8 = 77.6 kJ/mol